Conformers (computed, gas phase, atoms numbered as in the SMILES, hydrogens last, machine-learned potential, ±0.4 kJ/mol):

N#C[C@@H]1CC[C@@](F)(N[C@H](S)c2ccnnn2)[C@H]1C(N)=O

conformer	shape	energy above the lowest (kJ/mol)
1	C5-C6-N8-C9 -62°; C6-N8-C9-S10 -137°; N8-C9-S10-H28 68°; N8-C9-C11-C12 52°; C6-C17-C18-N19 -166°; hydrogen bond N8-H···O20 1.99 Å	0.0
2	C5-C6-N8-C9 -165°; C6-N8-C9-S10 -152°; N8-C9-S10-H28 -72°; N8-C9-C11-C12 -137°; C6-C17-C18-N19 -44°; hydrogen bond N19-H···N8 2.03 Å	1.0
3	C5-C6-N8-C9 -150°; C6-N8-C9-S10 86°; N8-C9-S10-H28 -57°; N8-C9-C11-C12 108°; C6-C17-C18-N19 -94°; hydrogen bond N19-H···N16 2.05 Å	2.4
4	C5-C6-N8-C9 -50°; C6-N8-C9-S10 -152°; N8-C9-S10-H28 175°; N8-C9-C11-C12 26°; C6-C17-C18-N19 -104°	3.8
5	C5-C6-N8-C9 -66°; C6-N8-C9-S10 -152°; N8-C9-S10-H28 -69°; N8-C9-C11-C12 -139°; C6-C17-C18-N19 -56°	7.5

N#C[C@@H]1CC[C@](F)(N[C@@H](S)c2ccnnn2)[C@H]1C(N)=O

conformer	shape	energy above the lowest (kJ/mol)
1	C5-C6-N8-C9 59°; C6-N8-C9-S10 149°; N8-C9-S10-H28 -71°; N8-C9-C11-C12 -49°; C6-C17-C18-N19 155°; hydrogen bond N8-H···O20 2.06 Å	0.0
2	C5-C6-N8-C9 45°; C6-N8-C9-S10 53°; N8-C9-S10-H28 62°; N8-C9-C11-C12 141°; C6-C17-C18-N19 -85°	7.0
3	C5-C6-N8-C9 174°; C6-N8-C9-S10 100°; N8-C9-S10-H28 -118°; N8-C9-C11-C12 -180°; C6-C17-C18-N19 -168°; hydrogen bond N8-H···N16 2.04 Å	8.2
4	C5-C6-N8-C9 56°; C6-N8-C9-S10 -84°; N8-C9-S10-H28 101°; N8-C9-C11-C12 80°; C6-C17-C18-N19 154°; hydrogen bond N8-H···O20 2.00 Å	8.5
5	C5-C6-N8-C9 57°; C6-N8-C9-S10 151°; N8-C9-S10-H28 66°; N8-C9-C11-C12 -40°; C6-C17-C18-N19 -77°	9.3

CC#C[C@@H]1CC[C@@H]1CC#N

conformer	shape	energy above the lowest (kJ/mol)
1	C6-C7-C8-C9 72°	0.0
2	C6-C7-C8-C9 66°	0.7
3	C6-C7-C8-C9 -175°	0.9
4	C6-C7-C8-C9 -42°	2.7
5	C6-C7-C8-C9 -37°	4.2